# Calculated proton affinities (gas phase, 298.15 K, ±2 kJ/mol)

## CCCC(C)CCO

| ion formed | atom | proton affinity (kJ/mol) |
| --- | --- | --- |
| CCCC(C)CC[OH2+] | O | 802 |

## CCCC(C)CN(C)C

| ion formed | atom | proton affinity (kJ/mol) |
| --- | --- | --- |
| CCCC(C)C[NH+](C)C | N | 972 |

## CCCC(C)COC

| ion formed | atom | proton affinity (kJ/mol) |
| --- | --- | --- |
| CCCC(C)C[OH+]C | O | 827 |

## CCCC(C)COC(C)=O

| ion formed | atom | proton affinity (kJ/mol) |
| --- | --- | --- |
| CCCC(C)COC(C)=[OH+] | O | 842 |
| CCCC(C)C[OH+]C(C)=O | O | 770 |

## COC(=O)CC(C)CBr

| ion formed | atom | proton affinity (kJ/mol) |
| --- | --- | --- |
| COC(=[OH+])CC(C)CBr | O | 850 |
| C[OH+]C(=O)CC(C)CBr | O | 780 |

## COC(=O)CC(C)CC(C)(C)C

| ion formed | atom | proton affinity (kJ/mol) |
| --- | --- | --- |
| COC(=[OH+])CC(C)CC(C)(C)C | O | 853 |
| C[OH+]C(=O)CC(C)CC(C)(C)C | O | 777 |

## COC(=O)CC(C)CC(F)(F)F

| ion formed | atom | proton affinity (kJ/mol) |
| --- | --- | --- |
| COC(=[OH+])CC(C)CC(F)(F)F | O | 836 |
| C[OH+]C(=O)CC(C)CC(F)(F)F | O | 762 |

## COC(=O)CC(C)CC1CC1

| ion formed | atom | proton affinity (kJ/mol) |
| --- | --- | --- |
| COC(=[OH+])CC(C)CC1CC1 | O | 847 |

## COC(=O)CC(C)CCc1ccccc1

| ion formed | atom | proton affinity (kJ/mol) |
| --- | --- | --- |
| COC(=[OH+])CC(C)CCc1ccccc1 | O | 881 |
| C[OH+]C(=O)CC(C)CCc1ccccc1 | O | 818 |

## COC(=O)CC(C)CF

| ion formed | atom | proton affinity (kJ/mol) |
| --- | --- | --- |
| COC(=[OH+])CC(C)CF | O | 863 |
| C[OH+]C(=O)CC(C)CF | O | 787 |

## COC(=O)CC(C)CN(C)C

| ion formed | atom | proton affinity (kJ/mol) |
| --- | --- | --- |
| COC(=O)CC(C)C[NH+](C)C | N | 1006 |